Calculated forces (±0.009 eV/Å), one bond to hydrogen stretched or pressed. Atoms in the order of the SMILES, hydrogens last

| molecule | bond | relaxed length (Å) | length (Å) | force on H, away from its neighbour (eV/Å) | energy above the relaxed shape (eV) |
| --- | --- | --- | --- | --- | --- |
| CP(C)[C@H]1C=C[C@H](Cl)C=C1 | C6–H19 | 1.081 | 1.189 | -2.770 | 0.166 |
| N#CCCC(=N)C=O | C7–H14 | 1.105 | 1.018 | 3.392 | 0.137 |